Bonds broken and formed, computed (gas phase, 298.15 K, bond dissociation enthalpies in kJ/mol, from a machine-learned potential, ±3 kJ/mol)

COc1ccc(-c2cc(CF)[nH]n2)cc1 + BrBr -> FCc1cc(Br)n[nH]1 + COc1ccc(Br)cc1
Broken: C-C in COc1ccc(-c2cc(CF)[nH]n2)cc1 524.6, Br-Br in BrBr 192.5
Formed: C-Br in FCc1cc(Br)n[nH]1 353.9, C-Br in COc1ccc(Br)cc1 346.6
ΔH = 717.1 - 700.5 = 16.6 kJ/mol

C#CCC=CC(=O)OCNC(C)=O + Cl -> C#CCCl + C=CC(=O)OCNC(C)=O
Broken: C-C in C#CCC=CC(=O)OCNC(C)=O 383.7, Cl-H in Cl 431.1
Formed: C-Cl in C#CCCl 291.3, C-H in C=CC(=O)OCNC(C)=O 469.8
ΔH = 814.8 - 761.1 = 53.7 kJ/mol